# Computed bond lengths and angles of O=C1O[C@@H](CO)C[C@@H]1F (isolated molecules, atoms numbered as in the SMILES, hydrogens last)

bond: length (Å)
- O1=C2: 1.192
- C2-O3: 1.355
- O3-C4: 1.447
- C4-C5: 1.512
- C5-O6: 1.411
- C4-C7: 1.526
- C7-C8: 1.505
- C8-F9: 1.389
- C8-C2: 1.529
- C4-H10: 1.091
- C5-H11: 1.092
- C5-H12: 1.089
- O6-H13: 0.960
- C7-H14: 1.086
- C7-H15: 1.090
- C8-H16: 1.085

angle: value (degrees)
- O1-C2-O3: 123.4
- O1-C2-C8: 128.1
- O3-C2-C8: 108.5
- C2-O3-C4: 111.0
- O3-C4-C5: 107.3
- O3-C4-C7: 104.7
- C5-C4-C7: 115.0
- C4-C5-O6: 112.0
- C4-C7-C8: 102.4
- C7-C8-F9: 110.1
- C7-C8-C2: 102.8
- F9-C8-C2: 106.8